## Computed conformers (gas phase, atoms numbered as in the SMILES, hydrogens last, from a machine-learned potential, ±0.1 kcal/mol)

### OB(O)N1CCC[C@H](Cc2ccncn2)[C@H]2CC[C@@H]21

conformer: shape | ΔE (kcal/mol)
1: H20-O1-B2-O3 178°; O1-B2-O3-H21 -1°; O1-B2-N4-C5 -176°; C7-C8-C9-C10 62°; C8-C9-C10-C11 -113° | 0.00
2: H20-O1-B2-O3 4°; O1-B2-O3-H21 2°; O1-B2-N4-C5 -173°; C7-C8-C9-C10 169°; C8-C9-C10-C11 121° | 2.50
3: H20-O1-B2-O3 -176°; O1-B2-O3-H21 0°; O1-B2-N4-C5 -166°; C7-C8-C9-C10 -59°; C8-C9-C10-C11 -92° | 3.37
4: H20-O1-B2-O3 3°; O1-B2-O3-H21 -175°; O1-B2-N4-C5 -162°; C7-C8-C9-C10 -60°; C8-C9-C10-C11 -92° | 4.30
5: H20-O1-B2-O3 5°; O1-B2-O3-H21 2°; O1-B2-N4-C5 -168°; C7-C8-C9-C10 -178°; C8-C9-C10-C11 -74° | 4.90

### OB(O)N1CCC[C@H](Cc2ccncn2)[C@@H]2CC[C@@H]21

1: H20-O1-B2-O3 3°; O1-B2-O3-H21 -175°; O1-B2-N4-C5 -163°; C7-C8-C9-C10 175°; C8-C9-C10-C11 119° | 0.00
2: H20-O1-B2-O3 2°; O1-B2-O3-H21 0°; O1-B2-N4-C5 8°; C7-C8-C9-C10 155°; C8-C9-C10-C11 135° | 0.16
3: H20-O1-B2-O3 -172°; O1-B2-O3-H21 2°; O1-B2-N4-C5 -158°; C7-C8-C9-C10 65°; C8-C9-C10-C11 -116° | 0.23
4: H20-O1-B2-O3 3°; O1-B2-O3-H21 3°; O1-B2-N4-C5 -171°; C7-C8-C9-C10 64°; C8-C9-C10-C11 72° | 2.52

### C[C@H]1CCN[C@H]2C[C@@H](NC(=O)[C@H]3CCCCN3)CN[C@H]12

1: C7-C8-N9-C10 -166°; C8-N9-C10-O11 -3°; N9-C10-C12-C13 -98° | 0.00
2: C7-C8-N9-C10 -73°; C8-N9-C10-O11 -11°; N9-C10-C12-C13 -100° | 0.24
3: C7-C8-N9-C10 -96°; C8-N9-C10-O11 -4°; N9-C10-C12-C13 -154° | 2.11
4: C7-C8-N9-C10 61°; C8-N9-C10-O11 4°; N9-C10-C12-C13 -145°; hydrogen bond N9-H···N17 2.14 Å | 2.68

### C[C@H]1CCN[C@H]2C[C@@H](NC(=O)[C@H]3CCCCN3)CN[C@@H]12

1: C7-C8-N9-C10 -82°; C8-N9-C10-O11 -10°; N9-C10-C12-C13 -101° | 0.00
2: C7-C8-N9-C10 -158°; C8-N9-C10-O11 -2°; N9-C10-C12-C13 -105°; hydrogen bond N9-H···N17 2.15 Å | 0.09
3: C7-C8-N9-C10 -157°; C8-N9-C10-O11 -2°; N9-C10-C12-C13 -97° | 1.51
4: C7-C8-N9-C10 -105°; C8-N9-C10-O11 -1°; N9-C10-C12-C13 44° | 1.84
5: C7-C8-N9-C10 -148°; C8-N9-C10-O11 2°; N9-C10-C12-C13 -146° | 2.05

### CN(C)[C@H]1NC(=O)[C@H]1CF

1: C1-N2-C4-N5 58°; C6-C8-C9-F10 -171° | 0.00
2: C1-N2-C4-N5 54°; C6-C8-C9-F10 -80° | 3.00
3: C1-N2-C4-N5 53°; C6-C8-C9-F10 35° | 3.55